Calculated isomers (isolated molecules, 298.15 K):

C13H13ClO (±1 kJ/mol):

| isomer | enthalpy above the lowest of these (kJ/mol) |
| --- | --- |
| C=C(C)[C@H](C=O)/C=C\c1ccc(Cl)cc1 | 3.6 |
| C=C(C)[C@H](C=O)/C=C/c1ccc(Cl)cc1 | 0.0 |

C10H9NS (±2 kJ/mol):

| isomer | enthalpy above the lowest of these (kJ/mol) |
| --- | --- |
| N#CC[C@@H]1[C@H]2[C@H](c3cccs3)[C@@H]12 | 264.4 |
| Nc1cscc1-c1ccccc1 | 10.8 |
| CSc1cccc2ccncc12 | 9.2 |
| CSc1ccc2cnccc2c1 | 0.0 |

C7H15NO2S (±0.9 kJ/mol):

| isomer | enthalpy above the lowest of these (kJ/mol) |
| --- | --- |
| CS(=O)(=O)[C@H]1CCCC[C@H]1N | 5.0 |
| CS(=O)(=O)[C@H]1CCCC[C@@H]1N | 0.0 |

C15H18N2O (±3 kJ/mol):

| isomer | enthalpy above the lowest of these (kJ/mol) |
| --- | --- |
| CN(Cc1ccc(C#N)cc1)C(=O)CC1CCC1 | 20.4 |
| COc1ccc([C@H](CN)Cc2ccncc2)cc1 | 0.0 |

C13H10S (±3 kJ/mol):

| isomer | enthalpy above the lowest of these (kJ/mol) |
| --- | --- |
| C(=Cc1ccccc1)=Cc1cccs1 | 15.8 |
| C#Cc1ccc2cccc(SC)c2c1 | 0.0 |

C11H11NO2 (±3 kJ/mol):

| isomer | enthalpy above the lowest of these (kJ/mol) |
| --- | --- |
| CC1=C[C@H](c2ccc([N+](=O)[O-])cc2)C1 | 323.9 |
| C#Cc1cccc(NC(=O)CCO)c1 | 73.3 |
| Cc1ccc([C@H]2C(=O)N[C@H]2C=O)cc1 | 0.0 |

C13H10ClN3O5 (±1.3 kJ/mol):

| isomer | enthalpy above the lowest of these (kJ/mol) |
| --- | --- |
| COC(=O)c1cnc(/C=C/O)c(C(=O)c2nnc(Cl)o2)c1C | 33.1 |
| COC(=O)c1cnc(/C=C\O)c(C(=O)c2nnc(Cl)o2)c1C | 0.0 |

C8H13Br (±0.8 kJ/mol):

| isomer | enthalpy above the lowest of these (kJ/mol) |
| --- | --- |
| C=C[C@@H]1CC[C@H](Br)CC1 | 0.8 |
| C=C[C@@H]1CC[C@@H](Br)CC1 | 0.0 |